Conformers (calculated, gas phase, atoms numbered as in the SMILES, hydrogens last, ±0.1 kcal/mol):

CCO[C@H]1CCC[C@H](OC(F)(F)F)C1

| conformer | shape | relative energy (kcal/mol) |
| --- | --- | --- |
| 1 | C1-C2-O3-C4 -173°; C2-O3-C4-C5 169°; C7-C8-O9-C10 134°; C8-O9-C10-F11 57°; O3 on C4 axial; O9 on C8 equatorial | 0.00 |
| 2 | C1-C2-O3-C4 -171°; C2-O3-C4-C5 168°; C7-C8-O9-C10 118°; C8-O9-C10-F11 -60°; O3 on C4 axial; O9 on C8 equatorial | 0.07 |
| 3 | C1-C2-O3-C4 168°; C2-O3-C4-C5 68°; C7-C8-O9-C10 106°; C8-O9-C10-F11 -56°; O3 on C4 axial; O9 on C8 equatorial | 0.11 |
| 4 | C1-C2-O3-C4 174°; C2-O3-C4-C5 74°; C7-C8-O9-C10 112°; C8-O9-C10-F11 -58°; O3 on C4 axial; O9 on C8 equatorial | 0.13 |
| 5 | C1-C2-O3-C4 -180°; C2-O3-C4-C5 161°; C7-C8-O9-C10 168°; C8-O9-C10-F11 78°; O3 on C4 axial; O9 on C8 equatorial | 1.05 |

CCO[C@H]1CCC[C@@H](OC(F)(F)F)C1

| conformer | shape | relative energy (kcal/mol) |
| --- | --- | --- |
| 1 | C1-C2-O3-C4 -175°; C2-O3-C4-C5 162°; C7-C8-O9-C10 -133°; C8-O9-C10-F11 63°; O3 on C4 equatorial; O9 on C8 equatorial | 0.00 |
| 2 | C1-C2-O3-C4 176°; C2-O3-C4-C5 76°; C7-C8-O9-C10 -108°; C8-O9-C10-F11 57°; O3 on C4 equatorial; O9 on C8 equatorial | 0.06 |
| 3 | C1-C2-O3-C4 174°; C2-O3-C4-C5 75°; C7-C8-O9-C10 -129°; C8-O9-C10-F11 63°; O3 on C4 equatorial; O9 on C8 equatorial | 0.08 |
| 4 | C1-C2-O3-C4 -176°; C2-O3-C4-C5 163°; C7-C8-O9-C10 -66°; C8-O9-C10-F11 79°; O3 on C4 equatorial; O9 on C8 equatorial | 0.82 |
| 5 | C1-C2-O3-C4 -178°; C2-O3-C4-C5 162°; C7-C8-O9-C10 -172°; C8-O9-C10-F11 -79°; O3 on C4 equatorial; O9 on C8 equatorial | 0.88 |

CCO[C@H]1CCC[C@H](OC)[C@H](N(C)CCl)C[C@H]1OC(F)(F)F

| conformer | shape | relative energy (kcal/mol) |
| --- | --- | --- |
| 1 | C1-C2-O3-C4 -167°; C2-O3-C4-C5 157°; C7-C8-O9-C10 74°; C8-C11-N12-C13 -46°; C11-N12-C14-Cl15 -72° | 0.00 |
| 2 | C1-C2-O3-C4 -168°; C2-O3-C4-C5 159°; C7-C8-O9-C10 69°; C8-C11-N12-C13 160°; C11-N12-C14-Cl15 -82° | 2.09 |
| 3 | C1-C2-O3-C4 -82°; C2-O3-C4-C5 151°; C7-C8-O9-C10 67°; C8-C11-N12-C13 151°; C11-N12-C14-Cl15 -81° | 2.73 |
| 4 | C1-C2-O3-C4 -62°; C2-O3-C4-C5 162°; C7-C8-O9-C10 69°; C8-C11-N12-C13 159°; C11-N12-C14-Cl15 -82° | 3.34 |
| 5 | C1-C2-O3-C4 81°; C2-O3-C4-C5 95°; C7-C8-O9-C10 72°; C8-C11-N12-C13 -72°; C11-N12-C14-Cl15 -74° | 6.80 |

CCO[C@H]1CCC[C@H](OCN)S[C@H]1S

| conformer | shape | relative energy (kcal/mol) |
| --- | --- | --- |
| 1 | C1-C2-O3-C4 180°; C2-O3-C4-C5 79°; C7-C8-O9-C10 162°; C8-O9-C10-N11 176°; O9-C10-N11-H30 -62° | 0.00 |
| 2 | C1-C2-O3-C4 178°; C2-O3-C4-C5 148°; C7-C8-O9-C10 177°; C8-O9-C10-N11 -57°; O9-C10-N11-H30 73° | 0.87 |
| 3 | C1-C2-O3-C4 180°; C2-O3-C4-C5 149°; C7-C8-O9-C10 163°; C8-O9-C10-N11 -176°; O9-C10-N11-H30 -63° | 1.03 |
| 4 | C1-C2-O3-C4 -178°; C2-O3-C4-C5 164°; C7-C8-O9-C10 -54°; C8-O9-C10-N11 -167°; O9-C10-N11-H30 -59° | 2.22 |
| 5 | C1-C2-O3-C4 -179°; C2-O3-C4-C5 85°; C7-C8-O9-C10 72°; C8-O9-C10-N11 167°; O9-C10-N11-H30 63° | 2.80 |

CCO[C@H]1CCC[C@H](OCN)S[C@@H]1S

| conformer | shape | relative energy (kcal/mol) |
| --- | --- | --- |
| 1 | C1-C2-O3-C4 83°; C2-O3-C4-C5 84°; C7-C8-O9-C10 159°; C8-O9-C10-N11 164°; O9-C10-N11-H30 -64° | 0.00 |
| 2 | C1-C2-O3-C4 -180°; C2-O3-C4-C5 84°; C7-C8-O9-C10 160°; C8-O9-C10-N11 -64°; O9-C10-N11-H30 147° | 0.89 |
| 3 | C1-C2-O3-C4 -166°; C2-O3-C4-C5 169°; C7-C8-O9-C10 162°; C8-O9-C10-N11 177°; O9-C10-N11-H30 -64° | 2.81 |
| 4 | C1-C2-O3-C4 -179°; C2-O3-C4-C5 74°; C7-C8-O9-C10 171°; C8-O9-C10-N11 103°; O9-C10-N11-H30 58° | 3.51 |
| 5 | C1-C2-O3-C4 -176°; C2-O3-C4-C5 90°; C7-C8-O9-C10 -77°; C8-O9-C10-N11 -108°; O9-C10-N11-H30 60° | 4.88 |

CCO[C@H]1CCC[C@@H](OCN)S[C@H]1S

| conformer | shape | relative energy (kcal/mol) |
| --- | --- | --- |
| 1 | C1-C2-O3-C4 167°; C2-O3-C4-C5 72°; C7-C8-O9-C10 -163°; C8-O9-C10-N11 -179°; O9-C10-N11-H30 -57° | 0.00 |
| 2 | C1-C2-O3-C4 -179°; C2-O3-C4-C5 84°; C7-C8-O9-C10 -161°; C8-O9-C10-N11 179°; O9-C10-N11-H30 -57° | 0.99 |
| 3 | C1-C2-O3-C4 -177°; C2-O3-C4-C5 157°; C7-C8-O9-C10 -160°; C8-O9-C10-N11 65°; O9-C10-N11-H30 86° | 1.41 |
| 4 | C1-C2-O3-C4 85°; C2-O3-C4-C5 84°; C7-C8-O9-C10 -160°; C8-O9-C10-N11 180°; O9-C10-N11-H30 -57° | 1.43 |
| 5 | C1-C2-O3-C4 -167°; C2-O3-C4-C5 169°; C7-C8-O9-C10 -176°; C8-O9-C10-N11 -96°; O9-C10-N11-H30 95° | 2.62 |